Calculated enthalpies of isomers (isolated molecules, 298.15 K, from a machine-learned potential, ±1.1 kJ/mol):

C8H9FN6O2S

isomer                                   enthalpy above the lowest of these (kJ/mol)
O/N=C/[C@@H](CF)[C@H](Nc1ncon1)c1ncns1   4
O/N=C\[C@@H](CF)[C@@H](Nc1ncon1)c1ncns1  2
O/N=C\[C@@H](CF)[C@H](Nc1ncon1)c1ncns1   1
O/N=C/[C@@H](CF)[C@@H](Nc1ncon1)c1ncns1  0

C7H7F3O4

isomer                       enthalpy above the lowest of these (kJ/mol)
CC(=O)O/C=C\C(=O)OCC(F)(F)F  9
CC(=O)O/C=C/C(=O)OCC(F)(F)F  0